**Bonds broken and formed, computed (isolated molecules, 298.15 K, bond dissociation enthalpies in kJ/mol, ±2 kJ/mol)**

C#CCC(C)C(=O)O + chlorine (ClCl) -> CC(Cl)C(=O)O + chloromethylacetylene (C#CCCl); broken C-C in C#CCC(C)C(=O)O 297.4, Cl-Cl in chlorine (ClCl) 242.0; formed C-Cl in CC(Cl)C(=O)O 309.8, C-Cl in chloromethylacetylene (C#CCCl) 291.3; ΔH 539.4 - 601.1 = -61.7 kJ/mol